## Bond dissociation enthalpies, calculated (gas phase, 298.15 K, ±0.5 kcal/mol)

### ONC1CCC2CNc3ccccc3C21

| bond | radicals formed | bond dissociation enthalpy (kcal/mol) |
| --- | --- | --- |
| N-O | [OH] + [NH]C1CCC2CNc3ccccc3C12 | 63.1 |
| C-N | [NH]O + [CH]1CCC2CNc3ccccc3C12 | 69.5 |
| O-H | [O]NC1CCC2CNc3ccccc3C21 + [H] | 74.7 |
| N-H | O[N]C1CCC2CNc3ccccc3C21 + [H] | 82.0 |
| C-H | ON[C]1CCC2CNc3ccccc3C12 + [H] | 92.5 |
| C-H | ONC1[CH]CC2CNc3ccccc3C21 + [H] | 98.2 |
| C-H | ONC1C[CH]C2CNc3ccccc3C21 + [H] | 98.3 |
| C-H | ONC1CC[C]2CNc3ccccc3C21 + [H] | 98.9 |
| C-H | ONC1CCC2[CH]Nc3ccccc3C21 + [H] | 89.8 |
| N-H | ONC1CCC2C[N]c3ccccc3C21 + [H] | 87.3 |
| C-H | ONC1CCC2CNc3[c]cccc3C21 + [H] | 112.8 |
| C-H | ONC1CCC2CNc3c[c]ccc3C21 + [H] | 112.6 |
| C-H | ONC1CCC2CNc3cc[c]cc3C21 + [H] | 113.4 |
| C-H | ONC1CCC2CNc3ccc[c]c3C21 + [H] | 112.5 |
| C-H | ONC1CCC2CNc3ccccc3[C]21 + [H] | 84.3 |

### COc1ncccc1CN

| bond | radicals formed | bond dissociation enthalpy (kcal/mol) |
| --- | --- | --- |
| C-O | [CH3] + NCc1cccnc1[O] | 71.8 |
| C-O | C[O] + NCc1[c]nccc1 | 104.9 |
| C-C | COc1[c]cccn1 + [CH2]N | 98.3 |
| C-N | [CH2]c1cccnc1OC + [NH2] | 73.3 |
| C-H | [CH2]Oc1ncccc1CN + [H] | 98.6 |
| C-H | COc1n[c]ccc1CN + [H] | 108.4 |
| C-H | COc1nc[c]cc1CN + [H] | 114.3 |
| C-H | COc1ncc[c]c1CN + [H] | 112.3 |
| C-H | COc1ncccc1[CH]N + [H] | 79.9 |
| N-H | COc1ncccc1C[NH] + [H] | 99.9 |

### CC(C)(C)C1CCC(N)C1

| bond | radicals formed | bond dissociation enthalpy (kcal/mol) |
| --- | --- | --- |
| C-C | [CH3] + C[C](C)C1CCC(N)C1 | 87.2 |
| C-C | C[C](C)C + NC1C[CH]CC1 | 82.3 |
| C-N | CC(C)(C)C1C[CH]CC1 + [NH2] | 84.0 |
| C-H | [CH2]C(C)(C)C1CCC(N)C1 + [H] | 102.1 |
| C-H | CC(C)(C)[C]1CCC(N)C1 + [H] | 94.8 |
| C-H | CC(C)(C)C1[CH]CC(N)C1 + [H] | 96.4 |
| C-H | CC(C)(C)C1C[CH]C(N)C1 + [H] | 97.3 |
| C-H | CC(C)(C)C1CC[C](N)C1 + [H] | 90.3 |
| N-H | CC(C)(C)C1CCC([NH])C1 + [H] | 100.1 |
| C-H | CC(C)(C)C1[CH]C(N)CC1 + [H] | 96.9 |

### NCCN=CCC(F)(F)F

| bond | radicals formed | bond dissociation enthalpy (kcal/mol) |
| --- | --- | --- |
| C-N | [NH2] + [CH2]CN=CCC(F)(F)F | 87.7 |
| C-C | [CH2]N + [CH2]N=CCC(F)(F)F | 72.4 |
| C-N | [CH2]CN + [N]=CCC(F)(F)F | 78.7 |
| C-C | [CH]=NCCN + [CH2]C(F)(F)F | 92.7 |
| C-C | [CH2]C=NCCN + F[C](F)F | 89.1 |
| C-F | NCCN=CC[C](F)F + [F] | 127.5 |
| N-H | [NH]CCN=CCC(F)(F)F + [H] | 100.6 |
| C-H | N[CH]CN=CCC(F)(F)F + [H] | 92.9 |
| C-H | NC[CH]N=CCC(F)(F)F + [H] | 87.6 |
| C-H | NCCN=[C]CC(F)(F)F + [H] | 98.8 |
| C-H | NCCN=C[CH]C(F)(F)F + [H] | 92.5 |

### Cc1ccc(CC=O)cc1

| bond | radicals formed | bond dissociation enthalpy (kcal/mol) |
| --- | --- | --- |
| C-C | [CH3] + O=CCc1cc[c]cc1 | 103.6 |
| C-C | Cc1cc[c]cc1 + [CH2]C=O | 95.8 |
| C-C | [CH2]c1ccc(C)cc1 + [CH]=O | 70.9 |
| C-H | [CH2]c1ccc(CC=O)cc1 + [H] | 89.5 |
| C-H | Cc1[c]cc(CC=O)cc1 + [H] | 112.6 |
| C-H | Cc1c[c]c(CC=O)cc1 + [H] | 112.5 |
| C-H | Cc1ccc([CH]C=O)cc1 + [H] | 82.0 |
| C-H | Cc1ccc(C[C]=O)cc1 + [H] | 89.5 |

### O=CC1CCN(S)C1

| bond | radicals formed | bond dissociation enthalpy (kcal/mol) |
| --- | --- | --- |
| C-C | [CH]=O + SN1C[CH]CC1 | 81.0 |
| N-S | O=CC1CC[N]C1 + [SH] | 59.7 |
| C-H | O=[C]C1CCN(S)C1 + [H] | 89.6 |
| C-H | O=C[C]1CCN(S)C1 + [H] | 87.2 |
| C-H | O=CC1[CH]CN(S)C1 + [H] | 98.7 |
| C-H | O=CC1C[CH]N(S)C1 + [H] | 92.5 |
| S-H | O=CC1CCN([S])C1 + [H] | 69.8 |
| C-H | O=CC1[CH]N(S)CC1 + [H] | 91.3 |

### O=C1OCC(c2ccc(F)cc2)C1[N+](=O)[O-]

| bond | radicals formed | bond dissociation enthalpy (kcal/mol) |
| --- | --- | --- |
| C-C | O=C1OC[CH]C1[N+](=O)[O-] + Fc1cc[c]cc1 | 102.2 |
| C-F | O=C1OCC(c2cc[c]cc2)C1[N+](=O)[O-] + [F] | 126.5 |
| C-H | O=C1O[CH]C(c2ccc(F)cc2)C1[N+](=O)[O-] + [H] | 99.4 |
| C-H | O=C1OC[C](c2ccc(F)cc2)C1[N+](=O)[O-] + [H] | 85.8 |
| C-H | O=C1OCC(c2[c]cc(F)cc2)C1[N+](=O)[O-] + [H] | 112.2 |
| C-H | O=C1OCC(c2c[c]c(F)cc2)C1[N+](=O)[O-] + [H] | 115.6 |
| C-H | O=C1OCC(c2ccc(F)cc2)[C]1[N+](=O)[O-] + [H] | 97.0 |
| C-N | O=C1[CH]C(c2ccc(F)cc2)CO1 + O=[N+][O-] | 51.1 |

### CC(F)c1ccc([N+](=O)[O-])cc1

| bond | radicals formed | bond dissociation enthalpy (kcal/mol) |
| --- | --- | --- |
| C-C | [CH3] + O=[N+]([O-])c1ccc([CH]F)cc1 | 79.5 |
| C-F | C[CH]c1ccc([N+](=O)[O-])cc1 + [F] | 100.5 |
| C-C | C[CH]F + O=[N+]([O-])c1cc[c]cc1 | 103.4 |
| C-H | [CH2]C(F)c1ccc([N+](=O)[O-])cc1 + [H] | 103.7 |
| C-H | C[C](F)c1ccc([N+](=O)[O-])cc1 + [H] | 85.4 |
| C-H | CC(F)c1[c]cc([N+](=O)[O-])cc1 + [H] | 113.3 |
| C-H | CC(F)c1c[c]c([N+](=O)[O-])cc1 + [H] | 115.7 |
| C-N | CC(F)c1cc[c]cc1 + O=[N+][O-] | 73.8 |